## Isomers of C8H8BrF3N4, computed (isolated molecules, 298.15 K, ±0.3 kcal/mol)

isomer: relative enthalpy (kcal/mol)
- C[C@@H]1C[C@H](C(F)(F)F)c2c(Br)nnnc2N1: 3.8
- C[C@@H]1C[C@@H](C(F)(F)F)c2c(Br)nnnc2N1: 0.0